Conformers (calculated, isolated molecules, atoms numbered as in the SMILES, hydrogens last, machine-learned potential, ±0.4 kJ/mol)

**CSC[C@@H](O)S(C)(=O)=O**

| conformer | shape | ΔE (kJ/mol) |
| --- | --- | --- |
| 1 | C1-S2-C3-C4 -95°; S2-C3-C4-O5 -38°; C3-C4-O5-H16 43°; C3-C4-S6-C7 171° | 0.0 |
| 2 | C1-S2-C3-C4 -79°; S2-C3-C4-O5 73°; C3-C4-O5-H16 176°; C3-C4-S6-C7 -56° | 5.3 |
| 3 | C1-S2-C3-C4 -78°; S2-C3-C4-O5 70°; C3-C4-O5-H16 68°; C3-C4-S6-C7 170° | 5.9 |
| 4 | C1-S2-C3-C4 100°; S2-C3-C4-O5 -35°; C3-C4-O5-H16 43°; C3-C4-S6-C7 -179° | 7.6 |
| 5 | C1-S2-C3-C4 81°; S2-C3-C4-O5 -51°; C3-C4-O5-H16 -179°; C3-C4-S6-C7 -64° | 8.5 |

**CSC[Si](C)(C)[C@@H]1CCCC[C@@H]1[Si@@](C)(CN)CS(C)(=O)=O**

| conformer | shape | ΔE (kJ/mol) |
| --- | --- | --- |
| 1 | C1-S2-C3-Si4 179°; S2-C3-Si4-C5 54°; C3-Si4-C7-C8 -28°; C11-C12-Si13-C14 -180°; C12-Si13-C15-N16 57°; Si4 on C7 axial; Si13 on C12 equatorial; hydrogen bond N16-H···O21 2.20 Å | 0.0 |
| 2 | C1-S2-C3-Si4 -176°; S2-C3-Si4-C5 -38°; C3-Si4-C7-C8 77°; C11-C12-Si13-C14 -165°; C12-Si13-C15-N16 154°; Si4 on C7 axial; Si13 on C12 equatorial; hydrogen bond N16-H···O21 2.29 Å | 8.6 |
| 3 | C1-S2-C3-Si4 174°; S2-C3-Si4-C5 25°; C3-Si4-C7-C8 26°; C11-C12-Si13-C14 -137°; C12-Si13-C15-N16 165°; Si4 on C7 equatorial; Si13 on C12 axial; hydrogen bond N16-H···O20 2.22 Å | 17.2 |
| 4 | C1-S2-C3-Si4 170°; S2-C3-Si4-C5 34°; C3-Si4-C7-C8 50°; C11-C12-Si13-C14 157°; C12-Si13-C15-N16 69°; Si4 on C7 equatorial; Si13 on C12 axial; hydrogen bond N16-H···O21 2.12 Å | 19.4 |
| 5 | C1-S2-C3-Si4 177°; S2-C3-Si4-C5 155°; C3-Si4-C7-C8 40°; C11-C12-Si13-C14 -40°; C12-Si13-C15-N16 180°; Si4 on C7 axial; Si13 on C12 equatorial; hydrogen bond N16-H···O20 2.15 Å | 24.3 |

**CSC[Si](C)(C)[C@@H]1CCCC[C@H]1[Si@](C)(CN)CS(C)(=O)=O**

| conformer | shape | ΔE (kJ/mol) |
| --- | --- | --- |
| 1 | C1-S2-C3-Si4 175°; S2-C3-Si4-C5 163°; C3-Si4-C7-C8 -155°; C11-C12-Si13-C14 -44°; C12-Si13-C15-N16 173°; Si4 on C7 axial; Si13 on C12 axial; hydrogen bond N16-H···O20 2.10 Å | 0.0 |
| 2 | C1-S2-C3-Si4 -176°; S2-C3-Si4-C5 -152°; C3-Si4-C7-C8 -50°; C11-C12-Si13-C14 83°; C12-Si13-C15-N16 -174°; hydrogen bond N16-H···O20 2.17 Å | 0.9 |
| 3 | C1-S2-C3-Si4 -176°; S2-C3-Si4-C5 -40°; C3-Si4-C7-C8 27°; C11-C12-Si13-C14 92°; C12-Si13-C15-N16 81°; Si4 on C7 axial; Si13 on C12 axial | 1.3 |
| 4 | C1-S2-C3-Si4 -173°; S2-C3-Si4-C5 -40°; C3-Si4-C7-C8 86°; C11-C12-Si13-C14 -67°; C12-Si13-C15-N16 -77°; Si4 on C7 axial; Si13 on C12 axial | 7.3 |
| 5 | C1-S2-C3-Si4 174°; S2-C3-Si4-C5 156°; C3-Si4-C7-C8 50°; C11-C12-Si13-C14 -148°; C12-Si13-C15-N16 76°; Si4 on C7 axial; Si13 on C12 axial | 7.5 |

**CN1CC[C@@H](S)[C@@]1(C)O**

| conformer | shape | ΔE (kJ/mol) |
| --- | --- | --- |
| 1 | C4-C5-S6-H18 -167°; C5-C7-O9-H22 -47° | 0.0 |
| 2 | C4-C5-S6-H18 53°; C5-C7-O9-H22 41° | 3.6 |
| 3 | C4-C5-S6-H18 65°; C5-C7-O9-H22 -167° | 4.9 |
| 4 | C4-C5-S6-H18 -174°; C5-C7-O9-H22 57° | 5.8 |
| 5 | C4-C5-S6-H18 80°; C5-C7-O9-H22 97° | 8.5 |

**CN1CC[C@@H](S)[C@]1(C)O**

| conformer | shape | ΔE (kJ/mol) |
| --- | --- | --- |
| 1 | C4-C5-S6-H18 -179°; C5-C7-O9-H22 -66° | 0.0 |
| 2 | C4-C5-S6-H18 61°; C5-C7-O9-H22 173° | 0.7 |
| 3 | C4-C5-S6-H18 49°; C5-C7-O9-H22 -65° | 3.2 |
| 4 | C4-C5-S6-H18 -69°; C5-C7-O9-H22 -63° | 6.2 |

**C=C[C@H]1C=C[C@H](CC(=O)O)C=C1**

| conformer | shape | ΔE (kJ/mol) |
| --- | --- | --- |
| 1 | C1-C2-C3-C4 119°; C5-C6-C7-C8 67°; C6-C7-C8-O9 13°; C7-C8-O10-H22 -178° | 0.0 |
| 2 | C1-C2-C3-C4 -12°; C5-C6-C7-C8 67°; C6-C7-C8-O9 13°; C7-C8-O10-H22 -179° | 3.1 |
| 3 | C1-C2-C3-C4 120°; C5-C6-C7-C8 177°; C6-C7-C8-O9 124°; C7-C8-O10-H22 -180° | 3.9 |
| 4 | C1-C2-C3-C4 118°; C5-C6-C7-C8 -64°; C6-C7-C8-O9 -84°; C7-C8-O10-H22 -177° | 7.2 |